## Tautomers (computed, isolated molecules, 298.15 K, from a machine-learned potential, ±1.9 kJ/mol)

{"tautomer_a": "CN(C)C(F)CC=C(O)O", "tautomer_b": "CN(C)C(F)CCC(=O)O", "delta_h_a_to_b_kj_per_mol": -90, "delta_g_a_to_b_kj_per_mol": -92}
{"tautomer_a": "COC(O)=C(F)C=[N+]([O-])O", "tautomer_b": "COC(=O)C(F)C[N+](=O)[O-]", "delta_h_a_to_b_kj_per_mol": -120, "delta_g_a_to_b_kj_per_mol": -121}
{"tautomer_a": "COC(O)=C(F)C[N+](=O)[O-]", "tautomer_b": "COC(=O)C(F)C[N+](=O)[O-]", "delta_h_a_to_b_kj_per_mol": -102, "delta_g_a_to_b_kj_per_mol": -99}
{"tautomer_a": "COC(=O)C(F)C=[N+]([O-])O", "tautomer_b": "COC(=O)C(F)C[N+](=O)[O-]", "delta_h_a_to_b_kj_per_mol": -57, "delta_g_a_to_b_kj_per_mol": -54}
{"tautomer_a": "COC(O)=C(F)Cc1ccc(C(F)(F)F)cc1", "tautomer_b": "COC(=O)C(F)Cc1ccc(C(F)(F)F)cc1", "delta_h_a_to_b_kj_per_mol": -114, "delta_g_a_to_b_kj_per_mol": -112}
{"tautomer_a": "COC(O)=CC(F)C(F)F", "tautomer_b": "COC(=O)CC(F)C(F)F", "delta_h_a_to_b_kj_per_mol": -98, "delta_g_a_to_b_kj_per_mol": -98}
{"tautomer_a": "COC(=O)CC(F)N=C(C)O", "tautomer_b": "COC(=O)CC(F)NC(C)=O", "delta_h_a_to_b_kj_per_mol": -53, "delta_g_a_to_b_kj_per_mol": -58}
{"tautomer_a": "C=C(O)NC(F)CC(=O)OC", "tautomer_b": "COC(=O)CC(F)NC(C)=O", "delta_h_a_to_b_kj_per_mol": -106, "delta_g_a_to_b_kj_per_mol": -114}
{"tautomer_a": "C=C(O)NC(F)C=C(O)OC", "tautomer_b": "COC(=O)CC(F)NC(C)=O", "delta_h_a_to_b_kj_per_mol": -210, "delta_g_a_to_b_kj_per_mol": -212}
{"tautomer_a": "COC(O)=CC(F)N=C(C)O", "tautomer_b": "COC(=O)CC(F)NC(C)=O", "delta_h_a_to_b_kj_per_mol": -141, "delta_g_a_to_b_kj_per_mol": -147}
{"tautomer_a": "COC(O)=CC(F)OC", "tautomer_b": "COC(=O)CC(F)OC", "delta_h_a_to_b_kj_per_mol": -105, "delta_g_a_to_b_kj_per_mol": -105}
{"tautomer_a": "COC(O)=CC(F)S", "tautomer_b": "COC(=O)CC(F)S", "delta_h_a_to_b_kj_per_mol": -99, "delta_g_a_to_b_kj_per_mol": -99}
{"tautomer_a": "COC(F)C=C(C)O", "tautomer_b": "COC(F)CC(C)=O", "delta_h_a_to_b_kj_per_mol": -35, "delta_g_a_to_b_kj_per_mol": -37}
{"tautomer_a": "C=C(O)CC(F)OC", "tautomer_b": "COC(F)CC(C)=O", "delta_h_a_to_b_kj_per_mol": -43, "delta_g_a_to_b_kj_per_mol": -47}
{"tautomer_a": "C=C(O)CCC(F)OC", "tautomer_b": "COC(F)CCC(C)=O", "delta_h_a_to_b_kj_per_mol": -52, "delta_g_a_to_b_kj_per_mol": -57}
{"tautomer_a": "COC(F)CC=C(C)O", "tautomer_b": "COC(F)CCC(C)=O", "delta_h_a_to_b_kj_per_mol": -35, "delta_g_a_to_b_kj_per_mol": -38}
{"tautomer_a": "COCC(F)CC=C(O)O", "tautomer_b": "COCC(F)CCC(=O)O", "delta_h_a_to_b_kj_per_mol": -87, "delta_g_a_to_b_kj_per_mol": -91}
{"tautomer_a": "COc1ccc(C(F)C=CO)cc1", "tautomer_b": "COc1ccc(C(F)CC=O)cc1", "delta_h_a_to_b_kj_per_mol": -30, "delta_g_a_to_b_kj_per_mol": -32}
{"tautomer_a": "CS(=O)C(F)C=[N+]([O-])O", "tautomer_b": "CS(=O)C(F)C[N+](=O)[O-]", "delta_h_a_to_b_kj_per_mol": -48, "delta_g_a_to_b_kj_per_mol": -48}